**Conformers (calculated, isolated molecules, atoms numbered as in the SMILES, hydrogens last, ±0.4 kJ/mol)**

CP(C)[C@H](O)CC(F)F

conformer	shape	relative energy (kJ/mol)
1	C1-P2-C4-O5 49°; P2-C4-O5-H17 69°; P2-C4-C6-C7 -174°; C4-C6-C7-F8 62°	0.0
2	C1-P2-C4-O5 -70°; P2-C4-O5-H17 -51°; P2-C4-C6-C7 -177°; C4-C6-C7-F8 68°	1.4
3	C1-P2-C4-O5 -176°; P2-C4-O5-H17 49°; P2-C4-C6-C7 -174°; C4-C6-C7-F8 64°	1.7
4	C1-P2-C4-O5 -66°; P2-C4-O5-H17 -76°; P2-C4-C6-C7 54°; C4-C6-C7-F8 178°	4.0
5	C1-P2-C4-O5 51°; P2-C4-O5-H17 -98°; P2-C4-C6-C7 178°; C4-C6-C7-F8 -78°	8.0

O=C(O)CC[C@H](Br)c1cccs1

conformer	shape	relative energy (kJ/mol)
1	O1-C2-O3-H13 0°; O1-C2-C4-C5 1°; C2-C4-C5-C6 65°; C4-C5-C6-Br7 180°; C5-C6-C8-C9 -124°	0.0
2	O1-C2-O3-H13 0°; O1-C2-C4-C5 -2°; C2-C4-C5-C6 -66°; C4-C5-C6-Br7 -61°; C5-C6-C8-C9 -131°	0.1
3	O1-C2-O3-H13 0°; O1-C2-C4-C5 2°; C2-C4-C5-C6 178°; C4-C5-C6-Br7 -175°; C5-C6-C8-C9 -130°	4.6
4	O1-C2-O3-H13 -1°; O1-C2-C4-C5 -4°; C2-C4-C5-C6 -178°; C4-C5-C6-Br7 -63°; C5-C6-C8-C9 -133°	4.8